## Calculated heats of reaction (isolated molecules, 298.15 K, ±0.7 kcal/mol)

reaction: type | ΔH (kcal/mol) | Gibbs energy of reaction (kcal/mol)
- CNC(=O)OCBr + O = O=C(O)OCBr + CN: reverse of the condensation of the acid with methylamine | 8.0 | 8.0
- CC(C)NC(C(N)=O)C(=O)O = CC(C)NC(C#N)C(=O)O + O: reverse of the addition of water to the C≡N bond | 27.5 | 15.1
- CS(=O)(=O)c1ccc2cc(C(N)=O)oc2c1[N+](=O)[O-] + O = CS(=O)(=O)c1ccc2cc(C(N)=O)oc2c1 + O[N+](=O)[O-]: reverse of the nitration of the aromatic ring with nitric acid | 19.3 | 17.5
- ClCCC1NC1c1ccncc1 + Cl = CCC1NC1c1ccncc1 + ClCl: reverse of the chlorination of a saturated carbon | 28.9 | 28.0